**Reaction enthalpies from bond strengths, calculated (isolated molecules, 298.15 K, bond dissociation enthalpies in kJ/mol, ±2 kJ/mol)**

O=CCC=COS(=O)(=O)O + hydrogen fluoride, F → O=CCC=CF + O=S(=O)(O)O; broken C-O in O=CCC=COS(=O)(=O)O 441.9, F-H in hydrogen fluoride, F 570.3; formed C-F in O=CCC=CF 520.8, O-H in O=S(=O)(O)O 459.1; ΔH 1012.2 - 979.9 = 32.3 kJ/mol

O=CCC=Cc1ccc(C(F)(F)F)cc1 + hydrogen chloride, Cl → O=CCl + CC=Cc1ccc(C(F)(F)F)cc1; broken C-C in O=CCC=Cc1ccc(C(F)(F)F)cc1 267.3, Cl-H in hydrogen chloride, Cl 431.1; formed C-Cl in O=CCl 347.1, C-H in CC=Cc1ccc(C(F)(F)F)cc1 347.2; ΔH 698.4 - 694.3 = 4.1 kJ/mol

O=NOC=CCO + hydrogen chloride, Cl → OCCl + C=CON=O; broken C-C in O=NOC=CCO 419.6, Cl-H in hydrogen chloride, Cl 431.1; formed C-Cl in OCCl 348.1, C-H in C=CON=O 478.7; ΔH 850.7 - 826.8 = 23.9 kJ/mol